## Computed isomers (isolated molecules, 298.15 K)

### C3H7NS (±0.2 kcal/mol)

| isomer | ΔH relative to the lowest isomer listed (kcal/mol) |
| --- | --- |
| NC[C@@H]1CS1 | 0.0 |
| S[C@@H]1CCN1 | 9.8 |
| CS[C@@H]1CN1 | 14.4 |
| CSN1CC1 | 25.4 |

### C17H31NO3S3 (±0.3 kcal/mol)

| isomer | ΔH relative to the lowest isomer listed (kcal/mol) |
| --- | --- |
| CO[C@@H]1CCSCSC[C@@H]1S(=O)(=O)NC1CC[C@@H]2CCC[C@H]2CC1 | 0.0 |
| CO[C@@H]1CCSCSC[C@@H]1S(=O)(=O)NC1CC[C@H]2CCC[C@@H]2CC1 | 0.5 |
| CO[C@@H]1CCSCSC[C@H]1S(=O)(=O)NC1CC[C@@H]2CCC[C@H]2CC1 | 0.5 |
| CO[C@@H]1CCSCSC[C@@H]1S(=O)(=O)N[C@H]1CC[C@H]2CCC[C@H]2CC1 | 1.6 |

### C6H13O2PS2 (±0.5 kcal/mol)

| isomer | ΔH relative to the lowest isomer listed (kcal/mol) |
| --- | --- |
| CC(=O)OCSSCP(C)C | 0.0 |
| COC(=O)CSSCP(C)C | 2.6 |
| CP(C)CC(=O)SC[S@@](C)=O | 21.0 |
| CP(C)COC(=S)C[S@@](C)=O | 37.0 |
| CP(C)CC(=S)OC[S@@](C)=O | 37.3 |

### C12H18F2N4 (±0.3 kcal/mol)

| isomer | ΔH relative to the lowest isomer listed (kcal/mol) |
| --- | --- |
| NC[C@@H](c1ccc(NN)cc1)[C@@]1(C(F)F)CCN1 | 0.0 |
| NC[C@@H](c1ccc(NN)cc1)[C@]1(C(F)F)CCN1 | 0.2 |

### C8H8N4S (±0.6 kcal/mol)

| isomer | ΔH relative to the lowest isomer listed (kcal/mol) |
| --- | --- |
| CN(c1ccccn1)c1ncns1 | 0.0 |
| N#CNC(=S)Nc1ccc(N)cc1 | 7.3 |
| CN(c1cscn1)c1ncccn1 | 7.5 |
| N#CCNC(=S)Nc1ccncc1 | 11.1 |
| Nc1ccnnc1Cc1nccs1 | 17.8 |
| N#Cc1ccc(NC(=S)NN)cc1 | 19.4 |
| CSc1nnc2nc(C)ccc2n1 | 23.4 |
| CN(c1ccccc1)c1nnsn1 | 24.4 |
| c1ccc(SCc2nn[nH]n2)cc1 | 31.1 |
| c1ccc(CNc2nnns2)cc1 | 31.7 |
| c1ccc(NCc2nnns2)cc1 | 34.6 |
| c1cnnc(CNc2cnsc2)c1 | 38.0 |

### C7H16O2SSi (±0.5 kcal/mol)

| isomer | ΔH relative to the lowest isomer listed (kcal/mol) |
| --- | --- |
| C[Si](C)(C)CC(=S)OCCO | 0.0 |
| COCOC(=S)C[Si](C)(C)C | 7.3 |
| C[Si](C)(C)CS(=O)(=O)C1CC1 | 12.9 |
| C=CS(=O)(=O)CC[Si](C)(C)C | 13.6 |
| C[S@@](=O)[C@@H](C=O)C[Si](C)(C)C | 14.9 |
| CS(=O)(=O)[C@H]1CC[C@H]([SiH3])CC1 | 21.3 |

### C7H11NO3 (±0.2 kcal/mol)

| isomer | ΔH relative to the lowest isomer listed (kcal/mol) |
| --- | --- |
| CCCC(=O)/C=C\C[N+](=O)[O-] | 0.0 |
| CCCC(=O)/C=C/C[N+](=O)[O-] | 0.4 |

### C11H14F3NO2S (±0.3 kcal/mol)

| isomer | ΔH relative to the lowest isomer listed (kcal/mol) |
| --- | --- |
| O[C@@H]1C[C@@H]2C[C@@]21/N=C/[C@H]1CC[C@](O)(C(F)(F)F)S1 | 0.0 |
| O[C@@H]1C[C@@H]2C[C@@]21/N=C\[C@H]1CC[C@](O)(C(F)(F)F)S1 | 2.5 |